Electron affinities of radicals, calculated (isolated molecules, 298.15 K, ±0.6 kcal/mol)

| radical | anion | electron affinity (kcal/mol) |
| --- | --- | --- |
| [CH2]S(=O)(=O)C1CCC(c2ccccc2)C1 | [CH2-]S(=O)(=O)C1CCC(c2ccccc2)C1 | 53.4 |
| CS(=O)(=O)[C]1CCC(c2ccccc2)C1 | CS(=O)(=O)[C-]1CCC(c2ccccc2)C1 | 41.3 |